Enthalpies of isomers of C13H23N5O3, calculated (gas phase, 298.15 K, from a machine-learned potential, ±1.3 kJ/mol)

isomer	ΔH relative to the lowest isomer listed (kJ/mol)
CCN(c1ccn[nH]1)[C@H]1C[C@H](N(O)/C=N/O)[C@H](C(C)C)O1	12.9
CCN(c1ccn[nH]1)[C@H]1C[C@H](N(O)/C=N\O)[C@H](C(C)C)O1	20.7
CCN(c1ccn[nH]1)[C@H]1C[C@H](N(O)/C=N\O)[C@@H](C(C)C)O1	17.4
CCN(c1ccn[nH]1)[C@H]1C[C@@H](N(O)/C=N/O)[C@H](C(C)C)O1	0.0